Deprotonation enthalpies (computed, gas phase, 298.15 K, ±2 kJ/mol):

C#CCCC(=O)OC(C)CS(C)(=O)=O

{"ion_formed": "C#CC[CH-]C(=O)OC(C)CS(C)(=O)=O", "atom": "C", "deprotonation_enthalpy_kj_per_mol": 1478}
{"ion_formed": "C#CCCC(=O)OC(C)[CH-]S(C)(=O)=O", "atom": "C", "deprotonation_enthalpy_kj_per_mol": 1487}
{"ion_formed": "C#CCCC(=O)OC(C)CS([CH2-])(=O)=O", "atom": "C", "deprotonation_enthalpy_kj_per_mol": 1511}
{"ion_formed": "[C-]#CCCC(=O)OC(C)CS(C)(=O)=O", "atom": "C", "deprotonation_enthalpy_kj_per_mol": 1513}

CC(=O)OC(N)C(=O)OCF

{"ion_formed": "[CH2-]C(=O)OC(N)C(=O)OCF", "atom": "C", "deprotonation_enthalpy_kj_per_mol": 1501}
{"ion_formed": "CC(=O)O[C-](N)C(=O)OCF", "atom": "C", "deprotonation_enthalpy_kj_per_mol": 1504}

CC(=O)c1cc([N+](=O)[O-])on1

{"ion_formed": "[CH2-]C(=O)c1cc([N+](=O)[O-])on1", "atom": "C", "deprotonation_enthalpy_kj_per_mol": 1449}

CSCC(O)[Si](C)(C)C

{"ion_formed": "CSCC([O-])[Si](C)(C)C", "atom": "O", "deprotonation_enthalpy_kj_per_mol": 1533}

C#CCOC(=O)c1cccc(CO)c1

{"ion_formed": "C#CCOC(=O)c1cccc(C[O-])c1", "atom": "O", "deprotonation_enthalpy_kj_per_mol": 1523}
{"ion_formed": "[C-]#CCOC(=O)c1cccc(CO)c1", "atom": "C", "deprotonation_enthalpy_kj_per_mol": 1542}

O=[N+]([O-])c1ccc2ccc(O)cc2n1

{"ion_formed": "O=[N+]([O-])c1ccc2ccc([O-])cc2n1", "atom": "O", "deprotonation_enthalpy_kj_per_mol": 1380}